**Deprotonation enthalpies (computed, isolated molecules, 298.15 K, machine-learned potential, ±1.9 kJ/mol)**

**CC1CCC(C#N)C1**

ion formed: atom; deprotonation enthalpy (kJ/mol)
CC1CC[C-](C#N)C1: C; 1573.3

**CC1CCC(C(=O)O)C1**

CC1CCC(C(=O)[O-])C1: O; 1443.6
CC1CC[C-](C(=O)O)C1: C; 1543.2

**CC1CCC(C=O)C1**

CC1CC[C-](C=O)C1: C; 1527.5

**CC1CCC(N)C1**

CC1CCC([NH-])C1: N; 1648.2